# Arch cut from silicon, H68Si42, heated, 1.5 ps at each temperature, calculated

| temperature (K) | bonds left from before heating | pieces | outcome |
| --- | --- | --- | --- |
| 300 | 100% | 1 | holds its shape |
| 700 | 100% | 1 | holds its shape |
| 1100 | 100% | 1 | holds its shape |
| 1600 | 100% | 1 | holds its shape |
| 2200 | 100% | 1 | holds its shape |